Conformers, calculated (gas phase, atoms numbered as in the SMILES, hydrogens last, machine-learned potential, ±0.1 kcal/mol)

**O=C[C@@H]1CCCC[C@@H]1C(=O)O**

conformer  shape                                                                                                                          energy above the lowest (kcal/mol)
1          O1-C2-C3-C4 131°; C7-C8-C9-O10 19°; C8-C9-O11-H23 -179°; C2 on C3 axial; C9 on C8 equatorial                                   0.00
2          O1-C2-C3-C4 -17°; C7-C8-C9-O10 -136°; C8-C9-O11-H23 177°; C2 on C3 axial; C9 on C8 equatorial                                  1.04
3          O1-C2-C3-C4 128°; C7-C8-C9-O10 117°; C8-C9-O11-H23 -10°; C2 on C3 axial; C9 on C8 equatorial; hydrogen bond O11-H···O1 1.79 Å  2.70
4          O1-C2-C3-C4 -144°; C7-C8-C9-O10 -14°; C8-C9-O11-H23 176°; C2 on C3 axial; C9 on C8 equatorial                                  3.04
5          O1-C2-C3-C4 134°; C7-C8-C9-O10 -156°; C8-C9-O11-H23 178°                                                                       5.31

**O=C[C@@H]1CCCC[C@H]1C(=O)O**

conformer  shape                                                                                               energy above the lowest (kcal/mol)
1          O1-C2-C3-C4 115°; C7-C8-C9-O10 95°; C8-C9-O11-H23 178°; C2 on C3 equatorial; C9 on C8 equatorial    0.00
2          O1-C2-C3-C4 119°; C7-C8-C9-O10 -80°; C8-C9-O11-H23 -179°; C2 on C3 equatorial; C9 on C8 equatorial  1.28
3          O1-C2-C3-C4 137°; C7-C8-C9-O10 -7°; C8-C9-O11-H23 178°; C2 on C3 axial; C9 on C8 axial              1.54
4          O1-C2-C3-C4 -8°; C7-C8-C9-O10 133°; C8-C9-O11-H23 -178°; C2 on C3 axial; C9 on C8 axial             2.02
5          O1-C2-C3-C4 -106°; C7-C8-C9-O10 21°; C8-C9-O11-H23 -176°; C2 on C3 equatorial; C9 on C8 equatorial  2.17

**O=C[C@@H]1CCCC[C@@H]1C(F)(F)F**

conformer  shape                                                                     energy above the lowest (kcal/mol)
1          O1-C2-C3-C4 1°; C7-C8-C9-F10 -52°; C2 on C3 axial; C9 on C8 equatorial    0.00
2          O1-C2-C3-C4 90°; C7-C8-C9-F10 61°; C2 on C3 axial; C9 on C8 equatorial    1.13
3          O1-C2-C3-C4 -144°; C7-C8-C9-F10 55°; C2 on C3 equatorial; C9 on C8 axial  1.99
4          O1-C2-C3-C4 8°; C7-C8-C9-F10 60°                                          5.04

**O=C[C@@H]1CCCC[C@H]1C(F)(F)F**

conformer  shape                                                                           energy above the lowest (kcal/mol)
1          O1-C2-C3-C4 131°; C7-C8-C9-F10 -175°; C2 on C3 axial; C9 on C8 axial            0.00
2          O1-C2-C3-C4 -98°; C7-C8-C9-F10 -177°; C2 on C3 equatorial; C9 on C8 equatorial  0.12
3          O1-C2-C3-C4 -7°; C7-C8-C9-F10 66°; C2 on C3 axial; C9 on C8 axial               1.19
4          O1-C2-C3-C4 105°; C7-C8-C9-F10 -64°                                             3.54
5          O1-C2-C3-C4 -10°; C7-C8-C9-F10 -62°                                             4.64

**O=C[C@@H]1CCCC[C@@H]1Cl**

conformer  shape                                                    energy above the lowest (kcal/mol)
1          O1-C2-C3-C4 -16°; C2 on C3 equatorial; Cl9 on C8 axial   0.00
2          O1-C2-C3-C4 -150°; C2 on C3 equatorial; Cl9 on C8 axial  0.68
3          O1-C2-C3-C4 -14°; C2 on C3 axial; Cl9 on C8 equatorial   0.78
4          O1-C2-C3-C4 -2°                                          6.28

**O=C[C@@H]1CCCC[C@H]1Cl**

conformer  shape                                                        energy above the lowest (kcal/mol)
1          O1-C2-C3-C4 129°; C2 on C3 axial; Cl9 on C8 axial            0.00
2          O1-C2-C3-C4 -90°; C2 on C3 equatorial; Cl9 on C8 equatorial  0.27
3          O1-C2-C3-C4 -9°; C2 on C3 axial; Cl9 on C8 axial             1.06
4          O1-C2-C3-C4 108°                                             5.40
5          O1-C2-C3-C4 -97°                                             7.50